# Bond lengths and angles of CC(=O)C=C=CC(=O)O, computed (isolated molecules, atoms numbered as in the SMILES, hydrogens last)

bond: length (Å)
C1-C2: 1.503
C2=O3: 1.212
C2-C4: 1.492
C4=C5: 1.308
C5=C6: 1.310
C6-C7: 1.478
C7=O8: 1.203
C7-O9: 1.346

angle: value (degrees)
C1-C2-O3: 122.8
C1-C2-C4: 117.9
O3-C2-C4: 119.3
C2-C4-C5: 122.8
C4-C5-C6: 178.5
C5-C6-C7: 122.9
C6-C7-O8: 123.6
C6-C7-O9: 113.1
O8-C7-O9: 123.4